## Bond lengths and angles of COC[C@@H]1NC(=O)[C@@H]1Cc1ccccc1, computed (isolated molecules, atoms numbered as in the SMILES, hydrogens last)

bond: length (Å)
C1-O2: 1.411
O2-C3: 1.408
C3-C4: 1.509
C4-N5: 1.465
N5-C6: 1.368
C6=O7: 1.204
C6-C8: 1.539
C8-C9: 1.524
C9-C10: 1.507
C10:C11: 1.397
C11:C12: 1.391
C12:C13: 1.391
C13:C14: 1.390
C14:C15: 1.391
C8-C4: 1.561
C15:C10: 1.394

angle: value (degrees)
C1-O2-C3: 111.3
O2-C3-C4: 107.9
C3-C4-N5: 113.2
C3-C4-C8: 120.1
N5-C4-C8: 87.1
C4-N5-C6: 95.9
N5-C6-O7: 132.6
N5-C6-C8: 91.5
O7-C6-C8: 135.8
C6-C8-C9: 119.7
C6-C8-C4: 85.5
C9-C8-C4: 124.2
C8-C9-C10: 117.1
C9-C10-C11: 121.2